**Enthalpies of homolysis of CC(=O)NC1CCC(N(C)C)CC1, calculated (gas phase, 298.15 K, ±0.6 kcal/mol)**

{"bond": "N-H", "radicals_formed": "CC(=O)[N]C1CCC(N(C)C)CC1 + hydrogen atom ([H])", "enthalpy_of_homolysis_kcal_per_mol": 107.5}
{"bond": "C-H", "radicals_formed": "CC(=O)NC1[CH]CC(N(C)C)CC1 + hydrogen atom ([H])", "enthalpy_of_homolysis_kcal_per_mol": 99.6}
{"bond": "C-H", "radicals_formed": "CC(=O)NC1C[CH]C(N(C)C)CC1 + hydrogen atom ([H])", "enthalpy_of_homolysis_kcal_per_mol": 98.8}
{"bond": "C-H", "radicals_formed": "[CH2]C(=O)NC1CCC(N(C)C)CC1 + hydrogen atom ([H])", "enthalpy_of_homolysis_kcal_per_mol": 98.6}
{"bond": "C-N", "radicals_formed": "acetyl radical (C[C]=O) + CN(C)C1CCC([NH])CC1", "enthalpy_of_homolysis_kcal_per_mol": 97.3}
{"bond": "C-N", "radicals_formed": "CC([NH])=O + CN(C)C1CC[CH]CC1", "enthalpy_of_homolysis_kcal_per_mol": 96.9}
{"bond": "C-H", "radicals_formed": "CC(=O)N[C]1CCC(N(C)C)CC1 + hydrogen atom ([H])", "enthalpy_of_homolysis_kcal_per_mol": 95.2}
{"bond": "C-H", "radicals_formed": "CC(=O)NC1CC[C](N(C)C)CC1 + hydrogen atom ([H])", "enthalpy_of_homolysis_kcal_per_mol": 92.2}
{"bond": "C-H", "radicals_formed": "[CH2]N(C)C1CCC(NC(C)=O)CC1 + hydrogen atom ([H])", "enthalpy_of_homolysis_kcal_per_mol": 91.4}
{"bond": "C-C", "radicals_formed": "methyl radical ([CH3]) + CN(C)C1CCC(N[C]=O)CC1", "enthalpy_of_homolysis_kcal_per_mol": 87.9}
{"bond": "C-N", "radicals_formed": "CC(=O)NC1CC[CH]CC1 + C[N]C", "enthalpy_of_homolysis_kcal_per_mol": 77.8}
{"bond": "C-N", "radicals_formed": "C[N]C1CCC(NC(C)=O)CC1 + methyl radical ([CH3])", "enthalpy_of_homolysis_kcal_per_mol": 76.7}